## Calculated electron affinities of radicals (isolated molecules, 298.15 K, ±0.5 kcal/mol)

| radical | anion | electron affinity (kcal/mol) |
| --- | --- | --- |
| [CH2]C(=O)S(C)=O | [CH2-]C(=O)S(C)=O | 63.0 |
| [CH2]S(=O)C(C)=O | [CH2-]S(=O)C(C)=O | 48.0 |
| [CH2]S(=O)(=O)c1ccc2nc(S)[nH]c2c1 | [CH2-]S(=O)(=O)c1ccc2nc(S)[nH]c2c1 | 55.2 |
| CS(=O)(=O)c1ccc2nc([S])[nH]c2c1 | CS(=O)(=O)c1ccc2nc([S-])[nH]c2c1 | 78.0 |
| CS(=O)(=O)c1ccc2c(c1)[N]C(S)=N2 | CS(=O)(=O)c1ccc2nc(S)[n-]c2c1 | 87.5 |
| [CH2]C(=O)OCC(=O)CC(=O)O | [CH2-]C(=O)OCC(=O)CC(=O)O | 63.2 |
| CC(=O)OCC(=O)[CH]C(=O)O | CC(=O)OCC(=O)[CH-]C(=O)O | 80.5 |
| CC(=O)OCC(=O)CC([O])=O | CC(=O)OCC(=O)CC(=O)[O-] | 93.0 |